**Geometry, computed (isolated molecules, Å, at the energy minimum)**

26
C10H12F3N
C -0.065 -0.122 0.884
C -0.816 -1.338 0.325
H -0.807 -2.128 1.075
H -0.635 0.429 4.277
H 0.802 -2.195 -0.812
F 0.077 2.847 1.286
C -0.040 0.988 -0.181
H -1.698 0.711 2.111
C -0.220 -1.848 -0.978
H -1.065 1.324 -0.370
H -1.864 -1.065 0.167
C 0.708 2.220 0.290
H -0.792 -2.694 -1.358
F 0.845 3.116 -0.699
H 0.876 -0.255 3.463
C 0.575 0.488 -1.489
N 0.866 -1.567 -4.260
C -0.195 -0.725 -2.016
H 0.574 1.280 -2.235
C -0.697 0.297 2.177
H -1.223 -0.422 -2.233
H 1.615 0.201 -1.316
C 0.390 -1.190 -3.276
C -0.124 0.147 3.368
F 1.940 1.921 0.720
H 0.970 -0.420 1.082
SMILES: C=C[C@H]1CC[C@H](C#N)C[C@@H]1C(F)(F)F

26
C10H12F3N
H 0.817 -1.836 -1.554
H -2.556 2.550 0.350
C 1.179 -0.359 1.567
C 1.586 -1.230 0.374
C -2.625 1.538 0.726
H -0.361 2.097 -0.332
C -0.273 1.076 0.040
H 1.990 -0.333 2.294
H 0.535 1.661 1.951
C 0.839 1.051 1.101
C 1.893 -2.594 0.810
N 2.114 -3.672 1.164
H -1.717 -0.316 1.006
F -1.921 -0.511 -2.019
H 0.322 -0.817 2.063
H -0.401 -1.726 -0.296
H 1.736 1.513 0.678
C -1.601 0.693 0.628
F -0.257 -0.374 -3.375
C 0.492 -1.246 -0.698
F -1.179 1.421 -2.621
H 1.082 0.628 -1.550
H 2.500 -0.818 -0.065
C -0.808 0.180 -2.284
H -3.561 1.238 1.175
C 0.173 0.183 -1.133
SMILES: C=C[C@H]1CC[C@@H](C#N)C[C@H]1C(F)(F)F